A distorted molecule: calculated positions (Å) and forces (meV/Å, ±9); atoms in the order of the SMILES, hydrogens last

CC(C)/C=C\N(C)CP(C)C

Energy above the relaxed shape: 10880 meV

31
positions, forces
C -2.406 2.616 1.168 19731 3301 -1473
C -1.507 1.428 1.553 915 -1477 2531
C -1.731 0.981 3.023 -6741 5618 262
C -1.630 0.205 0.757 -1310 -2175 -3746
C -0.676 -0.685 0.157 -6840 790 -348
N 0.549 -0.968 0.486 3169 -2561 -2799
C 1.320 -0.150 1.299 -1610 -17840 9948
C 1.423 -1.747 -0.725 142 4460 4354
P 1.980 -0.324 -1.868 3666 -1446 4699
C 0.619 -0.255 -2.755 -6033 6067 -3638
C 2.833 -1.560 -2.719 -158 -2160 -7681
H -2.173 3.418 1.795 -335 1237 954
H -1.750 2.926 0.012 -2518 -552 3129
H -3.206 2.379 1.008 -15773 -4264 -3001
H -0.469 1.514 1.633 1820 1945 -853
H -1.822 1.979 3.861 724 -3003 -2315
H -2.887 0.769 2.826 1587 122 1375
H -1.431 0.102 3.424 1868 -2389 962
H -2.727 0.063 0.356 2205 -86 584
H -1.196 -1.436 -0.589 1227 1434 1556
H 2.169 -1.004 1.686 -1132 3378 -1323
H 1.446 0.677 1.104 3308 14566 -3856
H 0.778 -0.160 2.478 978 363 -3147
H 2.278 -2.202 -0.143 -1171 84 -1032
H 0.657 -2.293 -1.166 -725 -1607 -872
H 0.816 0.312 -3.818 -354 -774 2627
H -0.002 -1.014 -3.084 -773 -2323 -157
H -0.175 0.472 -2.074 2044 -1658 -2120
H 3.684 -2.017 -2.359 1750 -717 1492
H 2.132 -2.518 -3.149 1567 2547 1296
H 3.283 -1.130 -3.811 -1231 -879 2591